Relaxed molecules: calculated positions (Å); atoms in no particular order

29
C11H18
H -3.184 2.249 1.843
C 0.037 -1.162 2.388
C 1.632 0.823 -1.749
C -2.757 0.933 0.250
H -3.262 -0.711 -0.993
H 1.515 -1.294 -1.258
C -1.122 -0.565 -0.941
H 3.294 -0.711 0.383
C 2.657 0.076 -0.011
H -2.561 -1.160 0.557
H 2.423 0.777 0.792
C -2.995 1.233 1.526
H 3.712 0.171 -1.926
H 0.195 -2.427 0.730
H 1.122 1.731 -1.419
C 3.106 0.815 -1.290
C 0.096 -1.401 1.079
H -1.029 -1.554 -1.398
C -2.490 -0.446 -0.266
C 1.367 -0.333 -0.755
H 3.609 1.773 -1.175
H -0.066 -0.152 2.765
H -0.061 0.626 0.499
H 0.090 -1.962 3.113
H -2.743 1.733 -0.486
C 0.055 -0.349 0.013
H -1.055 0.164 -1.753
H -3.008 0.461 2.284
H 1.422 0.659 -2.804

Bonds of each atom but hydrogen, with their lengths:
C2: C17 1.332, H22 1.083, H24 1.081
C3: H15 1.092, C16 1.544, C20 1.547, H29 1.088
C4: C12 1.332, C19 1.496, H25 1.087
C7: H18 1.093, C19 1.530, C26 1.530, H27 1.093
C9: H8 1.086, H11 1.091, C16 1.544, C20 1.544
C12: H1 1.081, C4 1.332, H28 1.082
C16: C3 1.544, C9 1.544, H13 1.089, H21 1.088
C17: C2 1.332, H14 1.088, C26 1.498
C19: C4 1.496, H5 1.093, C7 1.530, H10 1.092
C20: C3 1.547, H6 1.095, C9 1.544, C26 1.520
C26: C7 1.530, C17 1.498, C20 1.520, H23 1.096

Double bonds: C2=C17, C4=C12

SMILES: C=CCC[C@@H](C=C)C1CCC1

Atoms in the order of the SMILES: C12, C4, C19, C7, C26, C17, C2, C20, C3, C16, C9


33
C13H17NO2
H 1.228 0.623 -5.229
C -0.702 1.032 1.559
H 2.697 -1.023 -1.700
C -1.939 0.476 1.892
H -5.134 -1.403 2.935
C -4.346 -0.744 2.587
O 2.347 0.311 0.258
H -2.841 1.029 1.679
H 1.739 2.012 1.273
C 0.483 0.357 1.816
C 0.370 -0.898 -3.137
H 0.901 1.949 -1.980
C -0.800 -1.472 2.748
H 2.556 0.732 2.206
H 3.460 0.437 -2.313
C 1.897 0.775 -0.921
N 1.101 1.759 -1.001
C 2.499 -0.014 -2.064
H 2.783 1.243 -4.440
C 0.416 -0.903 2.417
O -3.131 -1.419 2.845
H -0.860 -2.444 3.215
H -4.474 -0.556 1.519
C 1.884 0.645 -4.369
H -4.396 0.202 3.128
H -0.257 -0.825 -4.022
C -1.985 -0.781 2.485
C 1.812 0.940 1.440
H 1.330 -1.444 2.624
H -0.216 -0.597 -2.267
H -0.663 1.997 1.073
C 1.601 -0.052 -3.266
H 0.644 -1.945 -2.990

Bonds of each atom but hydrogen, with their lengths:
C2: C4 1.396, C10 1.388, H31 1.081
C4: C2 1.396, H8 1.079, C27 1.391
C6: H5 1.085, O21 1.414, H23 1.092, H25 1.091
O7: C16 1.345, C28 1.442
C10: C2 1.388, C20 1.398, C28 1.499
C11: H26 1.087, H30 1.091, C32 1.499, H33 1.092
C13: C20 1.383, H22 1.080, C27 1.397
C16: O7 1.345, N17 1.268, C18 1.514
N17: H12 1.017, C16 1.268
C18: H3 1.091, H15 1.090, C16 1.514, C32 1.501
C20: C10 1.398, C13 1.383, H29 1.082
O21: C6 1.414, C27 1.360
C24: H1 1.082, H19 1.082, C32 1.335
C27: C4 1.391, C13 1.397, O21 1.360
C28: O7 1.442, H9 1.087, C10 1.499, H14 1.088
C32: C11 1.499, C18 1.501, C24 1.335

Double bonds: C16=N17, C24=C32
Aromatic bonds: C2:C4, C2:C10, C4:C27, C10:C20, C13:C20, C13:C27

SMILES: C=C(C)CC(=N)OCc1ccc(OC)cc1

Atoms in the order of the SMILES: C24, C32, C11, C18, C16, N17, O7, C28, C10, C2, C4, C27, O21, C6, C13, C20


26
C12H11F3
H 2.390 -1.282 3.333
C 0.090 0.380 -0.540
C -0.577 1.601 -0.677
F -4.566 -0.618 -1.890
H 3.098 -1.088 -0.936
H 3.222 1.830 0.006
H -0.017 2.523 -0.597
F -4.803 0.530 -0.087
C 1.512 0.331 -0.294
C 2.851 -1.363 1.224
H 1.177 -0.513 2.309
H 2.399 -2.351 1.097
H 2.707 0.295 2.611
C 2.246 -0.679 2.439
C 2.681 -0.582 -0.067
H 3.917 -1.536 1.390
H -2.453 2.575 -1.033
C -1.999 -0.785 -0.886
C -1.940 1.631 -0.918
H -0.113 -1.753 -0.538
C 2.653 0.924 -0.092
C -4.131 0.471 -1.247
C -2.648 0.436 -1.025
H -2.557 -1.705 -0.974
C -0.632 -0.811 -0.644
F -4.505 1.535 -1.964

Bonds of each atom but hydrogen, with their lengths:
C2: C3 1.398, C9 1.444, C25 1.397
C3: C2 1.398, H7 1.082, C19 1.384
F4: C22 1.337
F8: C22 1.342
C9: C2 1.444, C15 1.501, C21 1.302
C10: H12 1.094, C14 1.520, C15 1.518, H16 1.093
C14: H1 1.088, C10 1.520, H11 1.090, H13 1.091
C15: H5 1.089, C9 1.501, C10 1.518, C21 1.506
C18: C23 1.390, H24 1.080, C25 1.388
C19: C3 1.384, H17 1.081, C23 1.393
C21: H6 1.074, C9 1.302, C15 1.506
C22: F4 1.337, F8 1.342, C23 1.500, F26 1.336
C23: C18 1.390, C19 1.393, C22 1.500
C25: C2 1.397, C18 1.388, H20 1.081
F26: C22 1.336

Double bond: C9=C21
Aromatic bonds: C2:C3, C2:C25, C3:C19, C18:C23, C18:C25, C19:C23

SMILES: CC[C@@H]1C=C1c1ccc(C(F)(F)F)cc1

Atoms in the order of the SMILES: C14, C10, C15, C21, C9, C2, C25, C18, C23, C22, F26, F8, F4, C19, C3